A molecule relaxed and distorted: computed positions (Å); atoms in the order of the SMILES, hydrogens last

## FC(F)[C@H]1CC[C@H]([C@@H]2CO2)C1

Relaxed:
atom x y z
F1 0.931 1.713 3.283
C2 1.338 0.689 2.483
F3 1.497 -0.399 3.286
C4 0.320 0.417 1.417
C5 0.113 1.603 0.476
C6 -0.539 0.954 -0.739
C7 0.246 -0.349 -0.929
C8 -0.525 -1.466 -1.577
C9 -1.709 -1.254 -2.405
O10 -1.832 -1.722 -1.057
C11 0.732 -0.741 0.492
H12 2.319 0.951 2.081
H13 -0.621 0.181 1.919
H14 1.084 2.027 0.200
H15 -0.482 2.396 0.922
H16 -1.579 0.718 -0.507
H17 -0.521 1.589 -1.625
H18 1.116 -0.153 -1.561
H19 0.045 -2.373 -1.752
H20 -2.069 -0.246 -2.568
H21 -1.968 -1.980 -3.164
H22 0.290 -1.680 0.822
H23 1.816 -0.875 0.506

0.268 eV higher:
atom x y z
F1 0.963 1.631 3.219
C2 1.338 0.689 2.483
F3 1.497 -0.399 3.286
C4 0.320 0.417 1.417
C5 0.113 1.603 0.476
C6 -0.539 0.954 -0.739
C7 0.246 -0.349 -0.929
C8 -0.525 -1.466 -1.577
C9 -1.709 -1.254 -2.405
O10 -1.832 -1.722 -1.057
C11 0.732 -0.741 0.492
H12 2.319 0.951 2.081
H13 -0.621 0.181 1.919
H14 1.084 2.027 0.200
H15 -0.482 2.396 0.922
H16 -1.579 0.718 -0.507
H17 -0.521 1.589 -1.625
H18 1.116 -0.153 -1.561
H19 0.045 -2.373 -1.752
H20 -2.069 -0.246 -2.568
H21 -1.968 -1.980 -3.164
H22 0.290 -1.680 0.822
H23 1.816 -0.875 0.506